# Conformers (computed, gas phase, atoms numbered as in the SMILES, hydrogens last, machine-learned potential, ±0.1 kcal/mol)

## CC(=O)O[C@H](CB(O)O)C(=O)O

conformer,shape,ΔE (kcal/mol)
1,C1-C2-O4-C5 -180°; C2-O4-C5-C6 -177°; O4-C5-C6-B7 -51°; C5-C6-B7-O8 158°; C6-B7-O8-H19 178°; hydrogen bond O9-H···O11 1.91 Å,0.00
2,C1-C2-O4-C5 -172°; C2-O4-C5-C6 -111°; O4-C5-C6-B7 70°; C5-C6-B7-O8 -172°; C6-B7-O8-H19 -178°; hydrogen bond O9-H···O3 1.91 Å,2.55
3,C1-C2-O4-C5 -178°; C2-O4-C5-C6 -177°; O4-C5-C6-B7 58°; C5-C6-B7-O8 -35°; C6-B7-O8-H19 -1°,2.95

## CC(=O)O[C@H](CCCO)C(=O)O

conformer,shape,ΔE (kcal/mol)
1,C1-C2-O4-C5 -176°; C2-O4-C5-C6 -107°; O4-C5-C6-C7 66°; C5-C6-C7-C8 79°; C6-C7-C8-O9 -57°; hydrogen bond O9-H···O3 2.03 Å,0.00
2,C1-C2-O4-C5 -176°; C2-O4-C5-C6 -170°; O4-C5-C6-C7 -61°; C5-C6-C7-C8 -179°; C6-C7-C8-O9 -62°,0.03
3,C1-C2-O4-C5 -177°; C2-O4-C5-C6 -175°; O4-C5-C6-C7 -58°; C5-C6-C7-C8 -108°; C6-C7-C8-O9 59°; hydrogen bond O9-H···O11 2.25 Å,0.20
4,C1-C2-O4-C5 -175°; C2-O4-C5-C6 -168°; O4-C5-C6-C7 -64°; C5-C6-C7-C8 176°; C6-C7-C8-O9 177°,0.62
5,C1-C2-O4-C5 -176°; C2-O4-C5-C6 -170°; O4-C5-C6-C7 -61°; C5-C6-C7-C8 -178°; C6-C7-C8-O9 -177°,0.70

## CC(=O)O[C@H](COc1ccccc1)C(=O)O

conformer,shape,ΔE (kcal/mol)
1,C1-C2-O4-C5 -173°; C2-O4-C5-C6 -164°; O4-C5-C6-O7 -70°; C5-C6-O7-C8 180°; C6-O7-C8-C9 0°,0.00
2,C1-C2-O4-C5 -176°; C2-O4-C5-C6 -170°; O4-C5-C6-O7 71°; C5-C6-O7-C8 -177°; C6-O7-C8-C9 178°,0.30
3,C1-C2-O4-C5 -180°; C2-O4-C5-C6 -84°; O4-C5-C6-O7 -66°; C5-C6-O7-C8 178°; C6-O7-C8-C9 -178°,1.30
4,C1-C2-O4-C5 -174°; C2-O4-C5-C6 70°; O4-C5-C6-O7 55°; C5-C6-O7-C8 -87°; C6-O7-C8-C9 143°,1.40
5,C1-C2-O4-C5 -173°; C2-O4-C5-C6 -168°; O4-C5-C6-O7 -74°; C5-C6-O7-C8 96°; C6-O7-C8-C9 174°,1.47